Computed positions (Å) and forces (kJ/mol/Å, ±0.9), one bond to hydrogen stretched or pressed. Atoms in the order of the SMILES, hydrogens last

molecule,bond,relaxed length (Å),length (Å),"force on H, away from its neighbour (kJ/mol/Å)",energy above the relaxed shape (kJ/mol)
C=C(CC#N)CO/C=C/B(O)O,C6–H18,1.091,1.200,-249.0,15.1
CS[C@H]1N[C@@H]1[N+](=O)[O-],C3–H12,1.083,0.954,633.0,36.1
CC(=O)O[C@H](C=O)/C=C/CC#N,C8–H18,1.085,0.997,369.4,14.7
C=C[C@H](CF)O/C=C/CC(C)=O,C1–H13,1.080,1.295,-406.5,53.5
N#Cc1ccc(C[C@H](O)Oc2ccccc2)cc1,C7–H21,1.088,1.306,-380.9,50.7
CO/C(CC(F)F)=N\Cc1ccc(F)cc1,C16–H28,1.083,1.191,-266.8,16.0

C=C(CC#N)CO/C=C/B(O)O:

{"atoms": ["C", "C", "C", "C", "N", "C", "O", "C", "C", "B", "O", "O", "H", "H", "H", "H", "H", "H", "H", "H", "H", "H"],
 "positions": [[1.84, 0.513, -2.788], [1.063, 0.938, -1.793], [0.524, 2.346, -1.751], [0.923, 3.038, -0.522], [1.251, 3.552, 0.461], [0.68, 0.052, -0.652], [-0.74, 0.069, -0.557], [-1.28, -0.623, 0.467], [-0.65, -1.342, 1.407], [-1.484, -2.045, 2.504], [-2.846, -1.955, 2.47], [-0.926, -2.767, 3.527], [2.143, 1.175, -3.588], [2.192, -0.508, -2.823], [-0.566, 2.323, -1.781], [0.878, 2.916, -2.607], [1.104, 0.429, 0.285], [1.07, -1.069, -0.831], [-2.358, -0.534, 0.454], [0.43, -1.413, 1.396], [-3.247, -2.419, 3.207], [0.03, -2.783, 3.502]],
 "forces": [[-2.1, 2.9, 1.4], [6.5, -11.5, -7.6], [-5.0, -1.2, 3.1], [0.6, 0.5, 1.0], [-0.2, -0.3, -0.9], [60.2, -208.9, -31.8], [14.8, -4.7, -3.1], [-3.1, -0.1, 1.8], [-0.5, -0.6, 1.3], [-0.4, -0.9, -1.3], [0.7, 1.1, -0.7], [1.2, 0.6, -0.2], [0.5, 0.0, 0.7], [-0.7, 0.2, 0.4], [2.5, 0.4, 0.2], [1.1, 0.5, -1.8], [2.0, -10.7, -2.0], [-78.7, 233.1, 38.2], [1.2, 0.3, -0.2], [0.8, 0.4, 0.1], [-0.4, -1.2, 1.2], [-1.0, 0.0, 0.0]]}

CS[C@H]1N[C@@H]1[N+](=O)[O-]:

{"atoms": ["C", "S", "C", "N", "C", "N", "O", "O", "H", "H", "H", "H", "H", "H"],
 "positions": [[-2.604, 0.343, -0.12], [-1.433, -0.176, 1.147], [-0.014, -0.351, 0.103], [0.552, 0.873, -0.482], [1.279, 0.203, 0.561], [2.474, -0.576, 0.169], [2.571, -0.916, -1.002], [3.27, -0.827, 1.055], [-2.247, 1.253, -0.595], [-2.754, -0.441, -0.857], [-3.546, 0.542, 0.386], [0.042, -1.139, -0.431], [0.983, 0.635, -1.374], [1.421, 0.683, 1.514]],
 "forces": [[-0.9, 1.0, 0.1], [-3.8, 1.2, 5.0], [-25.4, 510.9, 345.7], [3.8, 6.1, 2.1], [-2.1, 5.3, -0.2], [-3.2, 1.9, 2.3], [-0.7, -1.4, -1.8], [1.2, -0.3, 0.4], [-0.3, -0.6, -0.2], [-0.8, 0.1, -0.3], [0.9, 0.1, -0.6], [31.8, -523.9, -353.9], [-0.8, -1.0, 1.4], [0.4, 0.5, 0.1]]}

CC(=O)O[C@H](C=O)/C=C/CC#N:

{"atoms": ["C", "C", "O", "O", "C", "C", "O", "C", "C", "C", "C", "N", "H", "H", "H", "H", "H", "H", "H", "H", "H"],
 "positions": [[0.974, 2.999, 1.519], [-0.19, 2.346, 0.845], [-1.262, 2.845, 0.632], [0.117, 1.074, 0.481], [-0.968, 0.328, -0.028], [-1.917, -0.067, 1.097], [-1.724, 0.201, 2.251], [-0.467, -0.908, -0.709], [0.813, -1.256, -0.782], [1.321, -2.502, -1.454], [0.255, -3.326, -2.019], [-0.613, -3.953, -2.454], [1.171, 2.48, 2.455], [1.86, 2.914, 0.895], [0.743, 4.039, 1.711], [-1.547, 0.935, -0.731], [-2.802, -0.638, 0.769], [-1.171, -1.489, -1.111], [1.569, -0.621, -0.341], [1.881, -3.108, -0.74], [2.016, -2.242, -2.254]],
 "forces": [[-1.9, -4.5, 1.4], [-4.3, 2.7, -0.3], [4.7, -2.2, 1.1], [-1.3, 1.4, 0.0], [8.0, 0.6, 2.5], [1.3, 1.7, -0.2], [-0.2, -0.4, 0.6], [244.8, 205.2, 142.6], [11.3, 5.8, 4.3], [-0.3, 2.0, 1.8], [-7.3, -4.6, -3.6], [5.2, 4.2, 2.8], [-0.2, 1.2, -1.4], [2.1, 0.1, -0.5], [-0.5, 2.1, -0.1], [-1.4, 1.2, -1.4], [-0.5, -0.8, 0.1], [-260.9, -214.7, -149.4], [1.5, -0.9, -0.3], [0.2, 0.0, -0.2], [-0.2, 0.1, 0.3]]}

C=C[C@H](CF)O/C=C/CC(C)=O:

{"atoms": ["C", "C", "C", "C", "F", "O", "C", "C", "C", "C", "C", "O", "H", "H", "H", "H", "H", "H", "H", "H", "H", "H", "H", "H", "H"],
 "positions": [[-0.095, 0.766, -3.042], [0.971, 0.2, -2.483], [1.637, 0.727, -1.244], [2.926, 1.426, -1.609], [3.465, 2.042, -0.497], [2.002, -0.323, -0.358], [1.02, -0.848, 0.419], [-0.285, -0.575, 0.394], [-1.228, -1.216, 1.359], [-2.109, -0.219, 2.09], [-2.853, -0.751, 3.288], [-2.222, 0.928, 1.722], [-0.607, 0.305, -4.139], [-0.571, 1.63, -2.595], [1.434, -0.673, -2.928], [0.985, 1.436, -0.725], [3.653, 0.706, -1.985], [2.731, 2.19, -2.361], [1.442, -1.559, 1.118], [-0.706, 0.127, -0.307], [-0.697, -1.828, 2.091], [-1.918, -1.897, 0.847], [-3.596, -0.032, 3.616], [-2.142, -0.932, 4.095], [-3.326, -1.705, 3.054]],
 "forces": [[-139.9, -134.4, -310.1], [-6.3, -15.1, -21.4], [-0.6, 4.3, 3.5], [1.0, 0.4, -0.8], [-0.5, -0.7, -0.4], [-1.0, 1.6, -3.4], [1.0, -1.2, 1.8], [-1.0, -0.5, 1.8], [1.5, -1.1, -0.5], [-1.3, -1.0, 1.4], [0.4, -0.1, -0.4], [-0.1, 1.8, -0.5], [160.0, 145.6, 344.2], [-11.5, -2.6, -14.7], [0.5, 1.2, 1.6], [0.5, 0.0, 0.2], [-1.1, 0.6, 0.1], [0.0, -0.5, 0.5], [-0.8, 0.5, -1.0], [-0.9, 0.8, -0.9], [0.2, 0.3, 0.0], [-0.3, -0.3, -0.5], [0.1, 0.1, -0.2], [-0.3, -0.2, -0.1], [0.3, 0.3, 0.1]]}

N#Cc1ccc(C[C@H](O)Oc2ccccc2)cc1:

{"atoms": ["N", "C", "C", "C", "C", "C", "C", "C", "O", "O", "C", "C", "C", "C", "C", "C", "C", "C", "H", "H", "H", "H", "H", "H", "H", "H", "H", "H", "H", "H", "H"],
 "positions": [[-2.842, -0.877, 5.778], [-2.596, -0.949, 4.649], [-2.29, -1.037, 3.249], [-1.919, -2.261, 2.694], [-1.631, -2.338, 1.337], [-1.708, -1.209, 0.522], [-1.356, -1.3, -0.937], [0.097, -0.925, -1.21], [0.998, -1.719, -0.499], [0.225, 0.441, -0.89], [1.315, 1.116, -1.379], [2.421, 0.502, -1.961], [3.459, 1.299, -2.441], [3.409, 2.681, -2.335], [2.304, 3.28, -1.735], [1.259, 2.504, -1.26], [-2.078, 0.011, 1.094], [-2.371, 0.102, 2.445], [-1.864, -3.139, 3.32], [-1.353, -3.29, 0.905], [-1.529, -2.523, -1.361], [-1.992, -0.639, -1.525], [0.335, -1.08, -2.263], [0.79, -1.636, 0.438], [2.493, -0.572, -2.016], [4.317, 0.821, -2.894], [4.223, 3.286, -2.708], [2.251, 4.355, -1.643], [0.39, 2.951, -0.8], [-2.128, 0.894, 0.472], [-2.66, 1.045, 2.884]],
 "forces": [[-1.5, 0.3, 5.9], [2.2, -0.2, -8.4], [-1.9, 2.0, 3.5], [1.4, -2.3, -1.6], [-0.4, 2.3, 6.7], [-0.6, -21.7, -7.8], [-45.5, -301.3, -100.4], [3.5, -24.7, -6.7], [2.5, 2.7, 1.2], [-8.7, -2.2, 3.1], [4.8, 2.4, -3.6], [-2.8, 3.2, 1.3], [1.5, -2.8, -1.3], [2.7, 1.7, -0.9], [-0.4, -0.8, 0.1], [-0.1, -3.4, -0.3], [-0.7, 2.8, -5.2], [1.9, -3.1, 0.1], [0.2, 1.0, -0.3], [-0.3, -0.6, -2.0], [51.0, 357.5, 121.1], [-4.0, -15.2, -6.8], [-0.1, 1.2, 0.1], [0.1, -0.3, -1.3], [0.4, -1.5, 0.3], [-1.6, 1.3, 1.1], [-1.7, -0.9, 1.0], [0.4, 0.9, 0.1], [-1.2, 1.0, 0.6], [-0.5, -0.2, 0.3], [-0.4, 1.1, -0.1]]}

CO/C(CC(F)F)=N\Cc1ccc(F)cc1:

{"atoms": ["C", "O", "C", "C", "C", "F", "F", "N", "C", "C", "C", "C", "C", "F", "C", "C", "H", "H", "H", "H", "H", "H", "H", "H", "H", "H", "H", "H"],
 "positions": [[2.66, 1.682, -2.241], [1.734, 0.8, -1.61], [1.316, 1.038, -0.344], [1.789, 2.258, 0.405], [0.745, 3.345, 0.349], [0.559, 3.753, -0.938], [1.173, 4.427, 1.047], [0.487, 0.268, 0.222], [-0.001, -0.865, -0.549], [-1.047, -1.646, 0.204], [-1.137, -1.6, 1.593], [-2.086, -2.357, 2.272], [-2.942, -3.158, 1.541], [-3.866, -3.889, 2.191], [-2.886, -3.229, 0.162], [-1.931, -2.464, -0.499], [3.623, 1.669, -1.733], [2.785, 1.294, -3.246], [2.271, 2.696, -2.288], [1.914, 1.976, 1.447], [2.726, 2.664, 0.035], [-0.219, 3.032, 0.745], [0.838, -1.523, -0.798], [-0.411, -0.528, -1.504], [-0.466, -0.955, 2.14], [-2.17, -2.327, 3.349], [-3.578, -3.86, -0.373], [-1.872, -2.506, -1.688]],
 "forces": [[-0.4, -0.5, -4.3], [-0.7, -0.7, 1.6], [0.3, 1.0, -0.4], [2.1, 1.0, -0.4], [-2.9, 1.4, 3.6], [0.3, 0.7, -1.4], [0.4, -2.0, -1.2], [0.2, -3.2, -1.3], [2.0, 3.9, 1.7], [-0.1, 0.9, -12.6], [-4.7, -4.1, 0.4], [0.0, 0.5, 0.0], [3.0, 2.3, 0.7], [-0.2, -0.4, -0.4], [1.0, 0.2, -11.9], [13.1, -9.0, -241.4], [1.6, -0.6, 1.4], [-0.5, 0.7, 1.8], [-0.3, 0.6, 0.3], [-0.1, 0.2, -0.1], [-1.0, -0.4, 0.1], [1.3, -0.3, -0.8], [0.6, -0.7, -0.2], [-1.3, -0.8, -0.4], [1.0, 1.0, -0.8], [0.2, 0.0, 0.0], [-1.7, -1.9, -0.6], [-13.3, 9.9, 266.3]]}